Binding of pairs of molecules (calculated, isolated molecules, best geometry found, against the relaxed molecules far apart, from a machine-learned potential, ±0.004 eV):

| pair | energy gained on contact (eV) | closest contact |
| --- | --- | --- |
| C[P@@H][SiH3] with S (hydrogen sulfide) | 0.100 | P···H 2.83 Å |
| OC=O with C1CCCC1 (cyclopentane) | 0.115 | H···H 2.10 Å |
| CC(=N)[N+](=O)[O-] with C#C (acetylene) | 0.144 | O···H 3.06 Å |
| FCCCCl with N (ammonia) | 0.162 | F···H 2.24 Å |
| N#CC=C=O with c1ccsc1 (thiophene) | 0.193 | N···H 2.67 Å |
| O=C[C@@H]1CC1=O with CBr (bromomethane) | 0.194 | O···H 2.38 Å |
| Clc1ccccc1 (chlorobenzene) with CS(C)=O (dimethyl sulfoxide) | 0.197 | C···H 2.78 Å |
| CC(=O)OCCl with CC=O (acetaldehyde) | 0.209 | H···O 2.59 Å |
| C=O (formaldehyde) with CC(C)=O (acetone) | 0.224 | H···O 2.34 Å |
| C/N=C(/C)N with N (ammonia) | 0.244 | H···N 2.12 Å |
| CO[C@@H](O)S with c1cc[nH]c1 (pyrrole) | 0.297 | H···C 2.26 Å |
| Cl (hydrogen chloride) with CS(C)=O (dimethyl sulfoxide) | 0.436 | H···O 1.66 Å |